Geometry, calculated (gas phase, Å, at the energy minimum)

20
C7H11NS
H 1.682 -0.763 -3.710
C 0.971 -0.262 -3.058
C -0.521 0.197 -0.081
H -0.170 0.864 2.612
H 1.070 -0.425 2.968
H -0.685 -2.188 2.488
H 1.064 1.646 0.097
H 0.145 -0.941 -2.860
H 0.131 1.806 -1.391
H -1.886 -0.859 2.147
N -2.436 1.761 0.796
C -0.856 -1.184 2.133
S 1.862 0.171 -1.554
H -0.949 -0.437 -0.862
C 0.570 1.088 -0.698
C 0.189 -0.137 2.418
H 0.606 0.634 -3.555
C 0.023 -0.680 1.028
H 0.795 -1.349 0.678
C -1.606 1.059 0.403
SMILES: CSC[C@H](C#N)C1CC1

27
C7H16N2O2
H -2.434 1.841 0.696
O -1.487 0.230 1.467
H 1.932 0.428 -0.471
C -1.439 1.572 1.053
H -0.458 2.862 -0.348
H -1.681 0.832 -2.979
H 1.819 -1.501 2.501
C 0.331 -2.325 0.516
C 0.104 -0.149 -1.487
H -1.199 2.241 1.887
C 1.323 -0.462 -0.630
N -0.601 0.981 -1.212
H 0.588 1.642 0.362
H 2.886 -1.752 1.106
H -0.542 -2.254 -0.127
C -0.406 1.814 -0.041
H 2.540 -0.108 1.685
H 1.034 -3.042 0.073
H 0.019 -2.690 1.493
H -2.016 2.279 -1.998
H -2.668 0.697 -1.521
H 1.917 -1.182 -1.204
O -0.207 -0.903 -2.399
C -1.816 1.209 -1.972
C 2.114 -1.099 1.534
N 0.943 -1.006 0.674
H -0.597 -0.153 1.342
SMILES: CN(C)CC(=O)N(C)CCO

16
C5H6N4O
H -0.833 -2.661 1.413
H 0.093 2.005 -1.185
O -2.021 -0.856 0.087
C -0.829 -0.997 0.260
N 0.637 -0.877 -2.848
N -0.250 -1.970 0.980
H 2.183 0.393 -0.249
C -0.497 1.364 -0.532
N -0.580 2.423 1.857
H 1.365 0.506 1.166
C 0.183 -0.019 -0.407
N 1.451 -0.028 0.308
C -0.586 1.981 0.789
H -1.494 1.240 -0.948
H 0.749 -1.986 1.078
C 0.429 -0.519 -1.769
SMILES: N#CC[C@](N)(C#N)C(N)=O